Tautomeric equilibria (computed, gas phase, 298.15 K, machine-learned potential, ±0.5 kcal/mol):

{"tautomer_a": "CC=C1N=C(S(C)=O)C=CN1", "tautomer_b": "CCc1nccc(S(C)=O)n1", "delta_h_a_to_b_kcal_per_mol": -22.2, "delta_g_a_to_b_kcal_per_mol": -21.5}